Geometry and vibrations of COC(=O)/C=C\[C@H]1C[C@H]1c1ccccc1, C13H14O2 (calculated, isolated molecules, Å, at the energy minimum)

Vibrational wavenumbers, cm⁻¹: 20, 27, 38, 68, 118, 142, 162, 180, 210, 267, 273, 334, 371, 411, 446, 468, 486, 579, 610, 628, 710, 729, 735, 745, 789, 838, 843, 857, 862, 916, 931, 939, 989, 992, 1006, 1012, 1019, 1048, 1049, 1068, 1081, 1104, 1143, 1164, 1172, 1186, 1192, 1197, 1216, 1236, 1254, 1289, 1319, 1346, 1353, 1408, 1463, 1480, 1486, 1496, 1497, 1508, 1537, 1628, 1654, 1690, 1770, 3064, 3144, 3144, 3148, 3155, 3174, 3178, 3179, 3189, 3197, 3208, 3208, 3233, 3242
Zero-point energy: 629.5 kJ/mol
Entropy at 298.15 K (vibrations below 60 cm^-1 counted as 60): 496.2 J/(mol K)
Rotational constants (GHz): 1.348, 0.269, 0.243

29
C13H14O2
C -2.8541 -2.0216 0.2023
H 2.0148 2.4606 -4.3436
C 0.3908 0.9917 0.2012
H -2.9308 -2.0392 3.5871
H 2.6415 -0.8665 2.0125
C -3.3774 -2.1065 1.4897
C 1.6280 -0.5777 1.7821
H -0.3779 2.6999 -0.7422
C 0.3918 1.9426 -0.7455
C -1.4961 -1.8005 0.0157
H -1.0913 -1.7239 -0.9852
C -0.6386 -1.6613 1.1097
O 1.1053 3.1243 -2.6000
C -2.5331 -1.9705 2.5843
O 2.3209 1.3221 -2.0452
C 1.3419 -0.1078 0.3692
H -4.4345 -2.2764 1.6361
H 1.1061 -0.0600 2.5742
H -3.5053 -2.1249 -0.6544
H -0.4102 1.0333 0.9321
H 3.0256 3.4743 -3.3041
C -1.1716 -1.7499 2.3935
H 1.3347 -2.2949 0.4534
H 2.1508 -0.1519 -0.3398
C 2.0178 3.3228 -3.6818
H 1.6665 4.2065 -4.2015
H -0.5160 -1.6521 3.2484
C 1.3824 2.0532 -1.8298
C 0.8182 -1.4457 0.8817